Calculated tautomers (gas phase, 298.15 K, ±1.7 kJ/mol)

tautomer A	tautomer B	ΔH (A to B) (kJ/mol)	ΔG (A to B) (kJ/mol)
C=CCN=CCC(=O)O	C=CCNC=CC(=O)O	-26.1	-24.9
C=CCN=CC=C(O)O	C=CCNC=CC(=O)O	-59.4	-59.7
C=CCN=CCC1CC1	C=CCNC=CC1CC1	12.7	14.6
C=CCN=CCC1CO1	C=CCNC=CC1CO1	8.2	10.9
C=CCN=CCC=O	C=CCNC=CC=O	-39.1	-34.4
C=CCN=CC=CO	C=CCNC=CC=O	-18.8	-20.4
C=CCN=CCCC#N	C=CCNC=CCC#N	17.2	19.0
C=CCN=CCC=C(O)O	C=CCNC=CCC(=O)O	-73.2	-74.1
C=CCNC=CC=C(O)O	C=CCNC=CCC(=O)O	-76.9	-79.2
C=CCN=CCCC(=O)O	C=CCNC=CCC(=O)O	12.9	12.7
C=CCN=CCC=C(C)O	C=CCNC=CCC(C)=O	-17.4	-21.1
C=CCN=CCCC(=C)O	C=CCNC=CCC(C)=O	-40.9	-42.1
C=CCN=CCCC(C)=O	C=CCNC=CCC(C)=O	12.5	16.7
C=CCNC=CC=C(C)O	C=CCNC=CCC(C)=O	-24.7	-27.8
C=CCN=CCCCO	C=CCNC=CCCO	9.9	11.3